Reaction enthalpies from bond strengths (computed, gas phase, 298.15 K, bond dissociation enthalpies in kJ/mol, machine-learned potential, ±1.9 kJ/mol)

O=CCC(=O)C=O + BrBr (bromine) → O=CBr + O=CCC(=O)Br: ΔH -70.8 kJ/mol
  broken: C-C in O=CCC(=O)C=O 305.0, Br-Br in BrBr (bromine) 192.5
  formed: C-Br in O=CBr 283.1, C-Br in O=CCC(=O)Br 285.2

ClCCCCBr + Cl (hydrogen chloride) → ClCCCCl + CBr (bromomethane): ΔH 31.5 kJ/mol
  broken: C-C in ClCCCCBr 378.9, Cl-H in Cl (hydrogen chloride) 431.1
  formed: C-Cl in ClCCCCl 357.6, C-H in CBr (bromomethane) 420.9